# Bond lengths and angles, computed (gas phase, atoms numbered as in the SMILES, hydrogens last)

## N#CCC[C@H](C(N)=O)C(=O)O

bond	length (Å)
N1#C2	1.156
C2-C3	1.463
C3-C4	1.531
C4-C5	1.522
C5-C6	1.542
C6-N7	1.350
C6=O8	1.215
C5-C9	1.513
C9=O10	1.206
C9-O11	1.340
C3-H12	1.089
C3-H13	1.088
C4-H14	1.088
C4-H15	1.088
C5-H16	1.094
N7-H17	1.006
N7-H18	1.004
O11-H19	0.966

angle	value (degrees)
N1-C2-C3	177.0
C2-C3-C4	111.3
C3-C4-C5	112.3
C4-C5-C6	111.3
C4-C5-C9	114.7
C6-C5-C9	109.5
C5-C6-N7	114.9
C5-C6-O8	121.2
N7-C6-O8	123.9
C5-C9-O10	123.7
C5-C9-O11	113.7
O10-C9-O11	122.6

## N#Cc1ccc([C@H](CC2CCC2)C(=O)O)cc1

bond	length (Å)
N1#C2	1.158
C2-C3	1.434
C3:C4	1.397
C4:C5	1.386
C5:C6	1.396
C6-C7	1.514
C7-C8	1.531
C8-C9	1.512
C9-C10	1.545
C10-C11	1.544
C11-C12	1.545
C7-C13	1.512
C13=O14	1.203
C13-O15	1.347
C6:C16	1.393
C16:C17	1.388
C17:C3	1.395
C12-C9	1.548
C4-H18	1.080
C5-H19	1.082
C7-H20	1.090
C8-H21	1.091
C8-H22	1.093
C9-H23	1.092
C10-H24	1.088
C10-H25	1.091
C11-H26	1.089
C11-H27	1.087
C12-H28	1.089
C12-H29	1.092
O15-H30	0.966
C16-H31	1.082
C17-H32	1.080

angle	value (degrees)
N1-C2-C3	179.9
C2-C3-C4	120.0
C2-C3-C17	119.9
C4-C3-C17	120.1
C3-C4-C5	119.8
C4-C5-C6	120.6
C5-C6-C7	120.4
C5-C6-C16	119.2
C7-C6-C16	120.4
C6-C7-C8	111.9
C6-C7-C13	108.8
C8-C7-C13	110.5
C7-C8-C9	112.1
C8-C9-C10	118.6

## N#Cc1ccc([C@H](C[N+](=O)[O-])C(=O)O)cc1

bond	length (Å)
N1#C2	1.158
C2-C3	1.435
C3:C4	1.395
C4:C5	1.388
C5:C6	1.393
C6-C7	1.516
C7-C8	1.515
C8-N9	1.500
N9=O10	1.221
N9-O11	1.217
C7-C12	1.514
C12=O13	1.203
C12-O14	1.338
C6:C15	1.396
C15:C16	1.386
C16:C3	1.396
C4-H17	1.080
C5-H18	1.081
C7-H19	1.087
C8-H20	1.087
C8-H21	1.086
O14-H22	0.966
C15-H23	1.082
C16-H24	1.080

angle	value (degrees)
N1-C2-C3	179.9
C2-C3-C4	119.9
C2-C3-C16	119.9
C4-C3-C16	120.2
C3-C4-C5	119.6
C4-C5-C6	120.6
C5-C6-C7	120.0
C5-C6-C15	119.4
C7-C6-C15	120.5
C6-C7-C8	109.5
C6-C7-C12	109.6
C8-C7-C12	110.0
C7-C8-N9	112.2
C8-N9-O10	118.2

## N#Cc1ccc([C@H](Cc2cccs2)C(=O)O)cc1

bond	length (Å)
N1#C2	1.158
C2-C3	1.434
C3:C4	1.396
C4:C5	1.387
C5:C6	1.396
C6-C7	1.513
C7-C8	1.540
C8-C9	1.494
C9:C10	1.367
C10:C11	1.423
C11:C12	1.364
C12:S13	1.714
C7-C14	1.511
C14=O15	1.204
C14-O16	1.345
C6:C17	1.393
C17:C18	1.387
C18:C3	1.395
S13:C9	1.723
C4-H19	1.080
C5-H20	1.082
C7-H21	1.090
C8-H22	1.089
C8-H23	1.091
C10-H24	1.080
C11-H25	1.079
C12-H26	1.076
O16-H27	0.966
C17-H28	1.082
C18-H29	1.080

angle	value (degrees)
N1-C2-C3	179.9
C2-C3-C4	120.0
C2-C3-C18	119.9
C4-C3-C18	120.2
C3-C4-C5	119.7
C4-C5-C6	120.5
C5-C6-C7	120.7
C5-C6-C17	119.3
C7-C6-C17	119.9
C6-C7-C8	111.0
C6-C7-C14	109.8
C8-C7-C14	110.1
C7-C8-C9	111.8
C8-C9-C10	128.0